Bond dissociation enthalpies (calculated, isolated molecules, 298.15 K, ±2 kJ/mol)

O=C(O)c1ccc2ccc(CO)nc2c1

bond  radicals formed                                        bond dissociation enthalpy (kJ/mol)
C-O   O=[C]c1ccc2ccc(CO)nc2c1 + [OH] (hydroxyl radical)      458.8
C-C   O=[C]O + OCc1ccc2cc[c]cc2n1                            445.7
C-C   O=C(O)c1ccc2cc[c]nc2c1 + [CH2]O                        408.5
C-O   [CH2]c1ccc2ccc(C(=O)O)cc2n1 + [OH] (hydroxyl radical)  354.7
O-H   [O]C(=O)c1ccc2ccc(CO)nc2c1 + [H] (hydrogen atom)       460.2
C-H   O=C(O)c1[c]cc2ccc(CO)nc2c1 + [H] (hydrogen atom)       480.3
C-H   O=C(O)c1c[c]c2ccc(CO)nc2c1 + [H] (hydrogen atom)       474.2
C-H   O=C(O)c1ccc2[c]cc(CO)nc2c1 + [H] (hydrogen atom)       472.2
C-H   O=C(O)c1ccc2c[c]c(CO)nc2c1 + [H] (hydrogen atom)       474.8
C-H   O=C(O)c1ccc2ccc([CH]O)nc2c1 + [H] (hydrogen atom)      329.2
O-H   [O]Cc1ccc2ccc(C(=O)O)cc2n1 + [H] (hydrogen atom)       448.2
C-H   O=C(O)c1[c]c2nc(CO)ccc2cc1 + [H] (hydrogen atom)       485.4

O=C(O)c1ccc2ccc(Cl)nc2c1

bond  radicals formed                                    bond dissociation enthalpy (kJ/mol)
C-O   O=[C]c1ccc2ccc(Cl)nc2c1 + [OH] (hydroxyl radical)  459.0
C-C   O=[C]O + Clc1ccc2cc[c]cc2n1                        445.3
C-Cl  O=C(O)c1ccc2cc[c]nc2c1 + [Cl] (chlorine atom)      386.3
O-H   [O]C(=O)c1ccc2ccc(Cl)nc2c1 + [H] (hydrogen atom)   460.7
C-H   O=C(O)c1[c]cc2ccc(Cl)nc2c1 + [H] (hydrogen atom)   480.7
C-H   O=C(O)c1c[c]c2ccc(Cl)nc2c1 + [H] (hydrogen atom)   474.5
C-H   O=C(O)c1ccc2[c]cc(Cl)nc2c1 + [H] (hydrogen atom)   473.5
C-H   O=C(O)c1ccc2c[c]c(Cl)nc2c1 + [H] (hydrogen atom)   479.8
C-H   O=C(O)c1[c]c2nc(Cl)ccc2cc1 + [H] (hydrogen atom)   486.9

O=C(O)c1ccc2ccc(O)cc2n1

bond  radicals formed                                   bond dissociation enthalpy (kJ/mol)
C-O   O=[C]c1ccc2ccc(O)cc2n1 + [OH] (hydroxyl radical)  471.9
C-C   O=[C]O + Oc1ccc2cc[c]nc2c1                        425.7
C-O   O=C(O)c1ccc2cc[c]cc2n1 + [OH] (hydroxyl radical)  471.7
O-H   [O]C(=O)c1ccc2ccc(O)cc2n1 + [H] (hydrogen atom)   471.8
C-H   O=C(O)c1[c]cc2ccc(O)cc2n1 + [H] (hydrogen atom)   486.4
C-H   O=C(O)c1c[c]c2ccc(O)cc2n1 + [H] (hydrogen atom)   472.7
C-H   O=C(O)c1ccc2[c]cc(O)cc2n1 + [H] (hydrogen atom)   475.2
C-H   O=C(O)c1ccc2c[c]c(O)cc2n1 + [H] (hydrogen atom)   478.8
O-H   [O]c1ccc2ccc(C(=O)O)nc2c1 + [H] (hydrogen atom)   373.2
C-H   O=C(O)c1ccc2ccc(O)[c]c2n1 + [H] (hydrogen atom)   485.3

O=C(O)c1ccc2ccc(S)cc2n1

bond  radicals formed                                   bond dissociation enthalpy (kJ/mol)
C-O   O=[C]c1ccc2ccc(S)cc2n1 + [OH] (hydroxyl radical)  471.8
C-C   O=[C]O + Sc1ccc2cc[c]nc2c1                        424.9
C-S   O=C(O)c1ccc2cc[c]cc2n1 + [SH] (sulfanyl radical)  369.3
O-H   [O]C(=O)c1ccc2ccc(S)cc2n1 + [H] (hydrogen atom)   472.0
C-H   O=C(O)c1[c]cc2ccc(S)cc2n1 + [H] (hydrogen atom)   486.1
C-H   O=C(O)c1c[c]c2ccc(S)cc2n1 + [H] (hydrogen atom)   473.0
C-H   O=C(O)c1ccc2[c]cc(S)cc2n1 + [H] (hydrogen atom)   474.7
C-H   O=C(O)c1ccc2c[c]c(S)cc2n1 + [H] (hydrogen atom)   474.8
S-H   O=C(O)c1ccc2ccc([S])cc2n1 + [H] (hydrogen atom)   342.3
C-H   O=C(O)c1ccc2ccc(S)[c]c2n1 + [H] (hydrogen atom)   481.7